**Vibrations (calculated, gas phase, harmonic)**

**CC(=O)/C=C/CS(C)(=O)=O, C6H10O3S**

Vibrational wavenumbers, cm⁻¹: 36, 53, 71, 144, 146, 177, 202, 232, 267, 303, 338, 404, 464, 503, 527, 546, 580, 700, 765, 810, 858, 920, 971, 983, 1011, 1017, 1049, 1094, 1161, 1181, 1262, 1281, 1318, 1328, 1353, 1384, 1401, 1448, 1462, 1464, 1478, 1488, 1693, 1741, 3050, 3060, 3063, 3121, 3129, 3168, 3169, 3170, 3178, 3187
Zero-point energy: 98.5 kcal/mol
Entropy at 298.15 K (vibrations below 60 cm^-1 counted as 60): 446.6 J/(mol K)
Rotational constants (GHz): 2.751, 0.498, 0.482

**CN(C)[C@@]1(C(F)(F)F)SCNC[C@]1(C(=O)O)C(C)(C)CC(C)(C)C, C16H29F3N2O2S**

Vibrational wavenumbers, cm⁻¹: 51, 64, 69, 88, 94, 99, 122, 148, 168, 173, 179, 191, 214, 222, 225, 240, 245, 250, 258, 269, 274, 292, 296, 302, 312, 322, 330, 342, 344, 357, 360, 371, 386, 391, 399, 402, 410, 424, 425, 467, 478, 509, 524, 550, 567, 582, 614, 639, 650, 688, 726, 746, 752, 801, 814, 832, 846, 886, 888, 913, 926, 942, 950, 957, 958, 963, 982, 1004, 1024, 1036, 1049, 1061, 1066, 1087, 1090, 1102, 1123, 1148, 1165, 1169, 1172, 1176, 1204, 1211, 1235, 1238, 1252, 1260, 1267, 1283, 1287, 1311, 1324, 1340, 1375, 1381, 1387, 1398, 1401, 1405, 1415, 1433, 1438, 1454, 1482, 1485, 1487, 1489, 1492, 1494, 1495, 1498, 1506, 1509, 1510, 1514, 1518, 1523, 1526, 1529, 1532, 1532, 1543, 1797, 2978, 3000, 3018, 3024, 3030, 3058, 3071, 3074, 3076, 3081, 3083, 3092, 3094, 3096, 3102, 3110, 3116, 3129, 3135, 3138, 3145, 3147, 3152, 3174, 3184, 3200, 3210, 3575, 3751
Zero-point energy: 283.8 kcal/mol
Entropy at 298.15 K (vibrations below 60 cm^-1 counted as 60): 685.7 J/(mol K)
Rotational constants (GHz): 0.334, 0.206, 0.186